**Reaction enthalpies from bond strengths (calculated, isolated molecules, 298.15 K, bond dissociation enthalpies in kcal/mol, ±0.5 kcal/mol)**

NC1CCN(c2ccccc2)C1 + [H][H] (hydrogen) → c1ccc(N2CCCC2)cc1 + N (ammonia); broken C-N in NC1CCN(c2ccccc2)C1 85.3, H-H in [H][H] (hydrogen) 104.1; formed C-H in c1ccc(N2CCCC2)cc1 98.2, N-H in N (ammonia) 107.2; ΔH 189.4 - 205.4 = -16.0 kcal/mol